Calculated reaction thermochemistry (isolated molecules, 298.15 K, ±0.7 kcal/mol):

reaction	type	heat of reaction (kcal/mol)	Gibbs energy of reaction (kcal/mol)
N#CCOC(=N)CC1CO1 + C → CCC1CO1 + N#CCOC=N	exchange of groups with methane	8.3	6.1
N#Cc1ccc(CC(=N)OCCF)cc1 + ClCl → N#Cc1ccc(CC(=N)OCCF)cc1Cl + Cl	chlorination of the aromatic ring	-26.5	-25.5
N#Cc1ccc(COC(=N)CCCO)cc1 + C → CC(=N)OCc1ccc(C#N)cc1 + CCCO	exchange of groups with methane	4.3	1.0
N=C(CB(O)O)OCc1ccc(C(F)(F)F)cc1 + O[N+](=O)[O-] → N=C(CB(O)O)OCc1ccc(C(F)(F)F)cc1[N+](=O)[O-] + O	nitration of the aromatic ring with nitric acid	-26.2	-24.4
N=C(CBr)OCC(F)F + [H][H] → NC(CBr)OCC(F)F	hydrogenation of the C=N bond	-14.6	-6.2
N=C(CC(=O)O)OCC1CC1 + [H][H] → NC(CC(=O)O)OCC1CC1	hydrogenation of the C=N bond	-13.9	-4.7
N=C(CC(F)(F)F)OCCF + C → CC(=N)OCCF + CC(F)(F)F	exchange of groups with methane	-2.5	-4.2
N=C(CC(F)F)OCC1CO1 + ClCl → N=C(OCC1CO1)C(Cl)C(F)F + Cl	chlorination of a saturated carbon	-24.7	-23.7